# Reaction thermochemistry, calculated (isolated molecules, 298.15 K, from a machine-learned potential, ±3 kJ/mol)

reaction	type	reaction enthalpy (kJ/mol)	ΔG (kJ/mol)
C#Cc1nccc(C2CC2)n1 + O[N+](=O)[O-] ⇌ C#Cc1nc(C2CC2)cc([N+](=O)[O-])n1 + O	nitration of the aromatic ring with nitric acid	-111.5	-105.8
C#Cc1nccc(C2CC2)n1 + ClCl ⇌ C#Cc1nc(Cl)cc(C2CC2)n1 + Cl	chlorination of the aromatic ring	-128.3	-126.1
C#Cc1nccc(C=O)n1 + [H][H] ⇌ C#Cc1nccc(CO)n1	hydrogenation of the C=O bond	-81.9	-46.1
C#Cc1nccc(C=O)n1 + NO ⇌ C#Cc1nccc(C=NO)n1 + O	oxime formation	-62.6	-56.8
C#Cc1nccc(Cl)n1 + O[N+](=O)[O-] ⇌ C#Cc1ncc([N+](=O)[O-])c(Cl)n1 + O	nitration of the aromatic ring with nitric acid	-81.9	-76.8
C#Cc1nccc(Cl)n1 + C ⇌ C#C + Cc1nccc(Cl)n1	exchange of groups with methane	4.6	1.9